Effects of one substituent, computed (gas phase, 298.15 K, machine-learned potential, ±0.02 eV)

Bond dissociation enthalpy

substituent	molecule	product	bond dissociation enthalpy (eV)
dimethylamino	2-dimethylaminopyridine, CN(C)c1ccccn1	CN(C)c1c[c]ccn1 + [H]	4.842
isopropyl	2-isopropylpyridine, CC(C)c1ccccn1	CC(C)c1c[c]ccn1 + [H]	4.844
benzyl	2-benzylpyridine, c1ccc(Cc2ccccn2)cc1	[c]1ccnc(Cc2ccccc2)c1 + [H]	4.849
H	pyridine, c1ccncc1	[c]1ccncc1 + [H]	4.853
amino	2-aminopyridine, Nc1ccccn1	Nc1c[c]ccn1 + [H]	4.856
acetyl	2-acetylpyridine, CC(=O)c1ccccn1	CC(=O)c1c[c]ccn1 + [H]	4.860
trifluoromethyl	2-trifluoromethylpyridine, FC(F)(F)c1ccccn1	FC(F)(F)c1c[c]ccn1 + [H]	4.889
fluoro	2-fluoropyridine, Fc1ccccn1	Fc1c[c]ccn1 + [H]	4.895

Deprotonation enthalpy

substituent,molecule,product,deprotonation enthalpy (eV)
cyano,C=Cc1cc(C#N)n[nH]1,C=Cc1cc(C#N)n[n-]1,14.357
trifluoromethyl,C=Cc1cc(C(F)(F)F)n[nH]1,C=Cc1cc(C(F)(F)F)n[n-]1,14.561
methoxycarbonyl,C=Cc1cc(C(=O)OC)n[nH]1,C=Cc1cc(C(=O)OC)n[n-]1,14.694
bromo,C=Cc1cc(Br)n[nH]1,C=Cc1cc(Br)n[n-]1,14.700
chloro,C=Cc1cc(Cl)n[nH]1,C=Cc1cc(Cl)n[n-]1,14.743
hydroxymethyl,C=Cc1cc(CO)n[nH]1,C=Cc1cc(CO)n[n-]1,14.838
phenyl,C=Cc1cc(-c2ccccc2)n[nH]1,C=Cc1cc(-c2ccccc2)n[n-]1,14.850
dimethylamino,C=Cc1cc(N(C)C)n[nH]1,C=Cc1cc(N(C)C)n[n-]1,15.147

substituent,molecule,product,deprotonation enthalpy (eV)
formyl,O=Cc1ccc([N+](=O)[O-])[nH]1,O=Cc1ccc([N+](=O)[O-])[n-]1,14.048
methoxycarbonyl,COC(=O)c1ccc([N+](=O)[O-])[nH]1,COC(=O)c1ccc([N+](=O)[O-])[n-]1,14.276
benzyl,O=[N+]([O-])c1ccc(Cc2ccccc2)[nH]1,O=[N+]([O-])c1ccc(Cc2ccccc2)[n-]1,14.488
dimethylamino,CN(C)c1ccc([N+](=O)[O-])[nH]1,CN(C)c1ccc([N+](=O)[O-])[n-]1,14.518
tert-butyl,CC(C)(C)c1ccc([N+](=O)[O-])[nH]1,CC(C)(C)c1ccc([N+](=O)[O-])[n-]1,14.544
isopropyl,CC(C)c1ccc([N+](=O)[O-])[nH]1,CC(C)c1ccc([N+](=O)[O-])[n-]1,14.565
H,O=[N+]([O-])c1ccc[nH]1,O=[N+]([O-])c1ccc[n-]1,14.589
ethyl,CCc1ccc([N+](=O)[O-])[nH]1,CCc1ccc([N+](=O)[O-])[n-]1,14.598